**Conformers (calculated, isolated molecules, atoms numbered as in the SMILES, hydrogens last, from a machine-learned potential, ±0.4 kJ/mol)**

C[Si](C)(C)c1nnncc1Cc1nnn[nH]1:

conformer: shape | energy above the lowest (kJ/mol)
- 1: C1-Si2-C5-N6 90°; C9-C10-C11-C12 -112°; C10-C11-C12-N13 -140° | 0.00
- 2: C1-Si2-C5-N6 132°; C9-C10-C11-C12 -95°; C10-C11-C12-N13 -165° | 4.51
- 3: C1-Si2-C5-N6 114°; C9-C10-C11-C12 66°; C10-C11-C12-N13 -102° | 5.83

C[Si](C)(C)c1nnncc1S(=O)(=O)Nc1nc(S(C)(=O)=O)no1:

- 1: C1-Si2-C5-N6 -138°; C9-C10-S11-O12 -149°; C10-S11-N14-C15 -61°; S11-N14-C15-N16 0°; N16-C17-S18-C19 180° | 0.00
- 2: C1-Si2-C5-N6 -21°; C9-C10-S11-O12 -146°; C10-S11-N14-C15 -57°; S11-N14-C15-N16 159°; N16-C17-S18-C19 179° | 0.92
- 3: C1-Si2-C5-N6 -21°; C9-C10-S11-O12 -145°; C10-S11-N14-C15 -56°; S11-N14-C15-N16 160°; N16-C17-S18-C19 -176° | 1.02
- 4: C1-Si2-C5-N6 137°; C9-C10-S11-O12 11°; C10-S11-N14-C15 59°; S11-N14-C15-N16 -162°; N16-C17-S18-C19 57° | 6.62

C[Si](C)(C)c1nnoc1/C=N/O:

- 1: C1-Si2-C5-N6 0°; O8-C9-C10-N11 -179°; C10-N11-O12-H23 -180° | 0.00
- 2: C1-Si2-C5-N6 -180°; O8-C9-C10-N11 -2°; C10-N11-O12-H23 -180° | 4.69
- 3: C1-Si2-C5-N6 0°; O8-C9-C10-N11 0°; C10-N11-O12-H23 180° | 6.33
- 4: C1-Si2-C5-N6 -178°; O8-C9-C10-N11 -179°; C10-N11-O12-H23 180° | 8.19